**Conformers of CC[P@@](C)c1ccc(Nc2cncnc2OC(F)(F)F)cc1C=O (computed, isolated molecules, atoms numbered as in the SMILES, hydrogens last, machine-learned potential, ±0.1 kcal/mol)**

conformer,shape,relative energy (kcal/mol)
1,C1-C2-P3-C4 -172°; C2-P3-C5-C6 -54°; C7-C8-N9-C10 -160°; C8-N9-C10-C11 20°; N14-C15-O16-C17 3°,0.00
2,C1-C2-P3-C4 -172°; C2-P3-C5-C6 -54°; C7-C8-N9-C10 -151°; C8-N9-C10-C11 12°; N14-C15-O16-C17 -1°,0.03
3,C1-C2-P3-C4 70°; C2-P3-C5-C6 -55°; C7-C8-N9-C10 164°; C8-N9-C10-C11 -24°; N14-C15-O16-C17 -2°,0.61
4,C1-C2-P3-C4 76°; C2-P3-C5-C6 3°; C7-C8-N9-C10 31°; C8-N9-C10-C11 17°; N14-C15-O16-C17 1°,0.99
5,C1-C2-P3-C4 -35°; C2-P3-C5-C6 9°; C7-C8-N9-C10 144°; C8-N9-C10-C11 -9°; N14-C15-O16-C17 -1°,2.12